Bonds broken and formed, calculated (isolated molecules, 298.15 K, bond dissociation enthalpies in kJ/mol, machine-learned potential, ±2 kJ/mol)

c1ncc2c(n1)CCC2 + hydrogen fluoride (F) -> FC1CCc2cncnc21 + hydrogen ([H][H])
Broken: C-H in c1ncc2c(n1)CCC2 369.9, F-H in hydrogen fluoride (F) 570.3
Formed: C-F in FC1CCc2cncnc21 418.7, H-H in hydrogen ([H][H]) 435.4
ΔH = 940.2 - 854.1 = 86.1 kJ/mol

CP(C)CC(O)C#N + hydrogen chloride (Cl) -> CP(CCl)CC(O)C#N + hydrogen ([H][H])
Broken: C-H in CP(C)CC(O)C#N 411.1, Cl-H in hydrogen chloride (Cl) 431.1
Formed: C-Cl in CP(CCl)CC(O)C#N 331.9, H-H in hydrogen ([H][H]) 435.4
ΔH = 842.2 - 767.3 = 74.9 kJ/mol

CCCSCF + ammonia (N) -> NCF + CCCS
Broken: C-S in CCCSCF 314.6, N-H in ammonia (N) 448.6
Formed: C-N in NCF 401.0, S-H in CCCS 363.5
ΔH = 763.2 - 764.5 = -1.3 kJ/mol

CSc1cccc(NCC(C)(C)C)c1 + chloromethane (CCl) -> neopentane (CC(C)(C)C) + CSc1cccc(NCCl)c1
Broken: C-C in CSc1cccc(NCC(C)(C)C)c1 326.5, C-Cl in chloromethane (CCl) 349.7
Formed: C-C in neopentane (CC(C)(C)C) 366.4, C-Cl in CSc1cccc(NCCl)c1 328.4
ΔH = 676.2 - 694.8 = -18.6 kJ/mol